Conformers of CC(=O)OCOC(=O)NCC(=O)O, calculated (gas phase, atoms numbered as in the SMILES, hydrogens last, machine-learned potential, ±0.004 eV)

| conformer | shape | energy above the lowest (eV) |
| --- | --- | --- |
| 1 | C1-C2-O4-C5 174°; C2-O4-C5-O6 -72°; O4-C5-O6-C7 -74°; C5-O6-C7-O8 -15°; O6-C7-N9-C10 -17° | 0.000 |
| 2 | C1-C2-O4-C5 -175°; C2-O4-C5-O6 78°; O4-C5-O6-C7 78°; C5-O6-C7-O8 8°; O6-C7-N9-C10 166° | 0.012 |
| 3 | C1-C2-O4-C5 178°; C2-O4-C5-O6 -81°; O4-C5-O6-C7 -84°; C5-O6-C7-O8 -5°; O6-C7-N9-C10 165° | 0.022 |
| 4 | C1-C2-O4-C5 179°; C2-O4-C5-O6 -81°; O4-C5-O6-C7 177°; C5-O6-C7-O8 3°; O6-C7-N9-C10 -180° | 0.073 |
| 5 | C1-C2-O4-C5 -177°; C2-O4-C5-O6 81°; O4-C5-O6-C7 84°; C5-O6-C7-O8 6°; O6-C7-N9-C10 -168° | 0.078 |